Calculated electron affinities of radicals (isolated molecules, 298.15 K, ±0.5 kcal/mol)

radical,anion,electron affinity (kcal/mol)
C1CC2C[N]C2CCN1,C1CC2C[N-]C2CCN1,18.5
C1CC2CNC2CC[N]1,C1CC2CNC2CC[N-]1,19.7
C1CC2C[N]C2N1,C1CC2C[N-]C2N1,20.7
C1CC2CNC2[N]1,C1CC2CNC2[N-]1,27.5
C1CC2C[N]CC2CS1,C1CC2C[N-]CC2CS1,19.6
C1CC2C[N]CC2N1,C1CC2C[N-]CC2N1,22.7
C1CC2CNCC2[N]1,C1CC2CNCC2[N-]1,23.1
C1CC2C[N]CC2S1,C1CC2C[N-]CC2S1,22.9
C1CC2C[N]CNC2C1,C1CC2C[N-]CNC2C1,25.0
C1CC2CNC[N]C2C1,C1CC2CNC[N-]C2C1,26.7
C1CC2C[N]CNC2N1,C1CC2C[N-]CNC2N1,24.0
C1[N]C2NCCC2CN1,C1[N-]C2NCCC2CN1,28.2
C1CC2CNCNC2[N]1,C1CC2CNCNC2[N-]1,21.9
C1CC2C[N]COC2C1,C1CC2C[N-]COC2C1,28.0